Electron affinities of radicals (computed, isolated molecules, 298.15 K, from a machine-learned potential, ±2 kJ/mol):

| radical | anion | electron affinity (kJ/mol) |
| --- | --- | --- |
| C=CC[N]C(=O)O | C=CC[N-]C(=O)O | 279 |
| C=CCNC([O])=O | C=CCNC(=O)[O-] | 330 |
| C=CCN(C([O])=O)c1cccs1 | C=CCN(C(=O)[O-])c1cccs1 | 381 |
| C=CN(C([NH])=O)C(=O)O | C=CN(C([NH-])=O)C(=O)O | 395 |
| C=CN(CCl)C([O])=O | C=CN(CCl)C(=O)[O-] | 401 |
| C=CN(C(N)=O)C([O])=O | C=CN(C(N)=O)C(=O)[O-] | 425 |